Calculated enthalpies of isomers of C5H7F2NO2 (isolated molecules, 298.15 K, ±1.9 kJ/mol)

isomer: enthalpy above the lowest of these (kJ/mol)
CCC(=O)O/N=C/C(F)F: 157.1
CC(=O)/C(CC(F)F)=N/O: 147.3
N[C@H](O)/C=C\C(=O)C(F)F: 95.0
CC(=O)O[C@H]1N[C@@H]1C(F)F: 86.5
CC(=O)O[C@H]1C[N@]1C(F)F: 79.1
NCC(=O)C(=O)CC(F)F: 50.5
CO/C=N/C(=O)CC(F)F: 44.0
C/N=C(\CC(F)F)C(=O)O: 0.0